Geometry, computed (gas phase, Å, at the energy minimum):

38
C15H19NO3
N -1.57 3.11 -0.02
H 3.11 -1.11 -1.46
C -1.72 4.39 -0.30
H 0.98 -0.22 -1.00
H -2.43 1.82 -2.99
O 1.74 -2.78 1.93
H 1.91 -4.18 0.42
H 4.05 -3.14 -0.46
C 0.42 -2.59 1.49
H -0.23 0.98 0.90
H -2.22 5.93 -1.71
C 2.46 -1.77 -0.90
C 1.34 -0.94 -0.26
C 3.31 -2.56 0.09
C 0.17 -1.80 0.18
H 3.86 -1.86 0.73
H -2.70 4.27 -3.52
C -1.16 0.42 0.73
C -2.39 3.94 -2.54
H -1.01 -1.84 3.07
C -2.24 2.58 -2.26
O -1.91 -0.08 -1.48
C -0.97 -1.06 0.94
H -1.19 4.77 1.45
H 0.36 -0.78 2.66
H 1.74 -0.37 0.58
O -1.46 5.28 0.67
C 2.54 -3.50 1.00
C -0.35 -1.52 2.27
H -1.92 -1.57 0.76
C -1.83 2.22 -0.99
H -0.11 -3.55 1.48
H -1.87 0.84 1.45
H -0.18 -2.40 -0.67
C -2.12 4.87 -1.55
C -1.66 0.77 -0.65
H 2.01 -2.46 -1.63
H 3.23 -4.09 1.59

Structure: O=C(C[C@@H]1C[C@@H]2OCCCC[C@H]12)c1cccc(O)n1